**Tautomers (calculated, gas phase, 298.15 K, from a machine-learned potential, ±0.02 eV)**

tautomer A: tautomer B; ΔH (A to B) (eV); ΔG (A to B) (eV)
- O=C(O)CCCCC=[N+]([O-])O: O=C(O)CCCCC[N+](=O)[O-]; -0.529; -0.518
- [O-][N+](O)=CCCCC=C(O)O: O=C(O)CCCCC[N+](=O)[O-]; -1.400; -1.449
- O=[N+]([O-])CCCCC=C(O)O: O=C(O)CCCCC[N+](=O)[O-]; -1.085; -1.093